**Computed electron affinities of radicals (isolated molecules, 298.15 K, machine-learned potential, ±0.6 kcal/mol)**

radical                         anion                            electron affinity (kcal/mol)
[CH2]S(=O)(=O)CSCCc1ccccc1      [CH2-]S(=O)(=O)CSCCc1ccccc1      58.0
CS(=O)(=O)[CH]SCCc1ccccc1       CS(=O)(=O)[CH-]SCCc1ccccc1       56.3
[CH2]C(=O)OCN(C)C(=O)Cc1ccccc1  [CH2-]C(=O)OCN(C)C(=O)Cc1ccccc1  52.0
CC(=O)OCN(C)C(=O)[CH]c1ccccc1   CC(=O)OCN(C)C(=O)[CH-]c1ccccc1   47.6